## Deprotonation enthalpies (calculated, isolated molecules, 298.15 K, ±0.02 eV)

### N#CCc1cnco1

ion formed: atom; deprotonation enthalpy (eV)
- N#C[CH-]c1cnco1: C; 14.963

### NC(=O)c1cnco1

- [NH-]C(=O)c1cnco1: N; 15.231

### Nc1cnco1

- [NH-]c1cnco1: N; 15.549

### OB(O)c1cnco1

- [O-]B(O)c1cnco1: O; 15.140

### OCCc1cnco1

- [O-]CCc1cnco1: O; 15.946

### OCc1cnco1

- [O-]Cc1cnco1: O; 15.850